Vibrations, computed (gas phase, harmonic):

NN[C@@H]1[C@@H](Br)SC[C@H]1Cl, C4H8BrClN2S

Harmonic vibrations (cm^-1): 39, 91, 128, 146, 184, 221, 250, 309, 340, 389, 443, 460, 585, 683, 749, 757, 792, 846, 895, 962, 991, 1046, 1055, 1113, 1152, 1201, 1217, 1228, 1246, 1276, 1312, 1326, 1334, 1413, 1496, 1514, 1680, 3066, 3080, 3119, 3145, 3149, 3478, 3514, 3583
Zero-point energy: 341.0 kJ/mol
Entropy at 298.15 K (vibrations below 60 cm^-1 counted as 60): 423.4 J/(mol K)
Rotational constants (GHz): 1.244, 0.523, 0.422

c1ccc(O[C@H]2O[C@@H]2Oc2ccccc2)cc1, C14H12O3

Harmonic vibrations (cm^-1): 29, 31, 41, 91, 110, 113, 206, 222, 253, 324, 354, 409, 419, 420, 510, 515, 568, 569, 596, 620, 628, 681, 703, 704, 767, 769, 786, 822, 838, 840, 842, 911, 913, 971, 982, 982, 1000, 1000, 1018, 1018, 1046, 1046, 1100, 1102, 1118, 1147, 1158, 1159, 1172, 1173, 1195, 1195, 1258, 1260, 1312, 1325, 1327, 1358, 1361, 1361, 1493, 1493, 1524, 1532, 1540, 1641, 1642, 1652, 1655, 3151, 3152, 3186, 3187, 3194, 3194, 3206, 3206, 3212, 3212, 3215, 3216
Zero-point energy: 599.6 kJ/mol
Entropy at 298.15 K (vibrations below 60 cm^-1 counted as 60): 485.4 J/(mol K)
Rotational constants (GHz): 2.173, 0.162, 0.158